# Enthalpies of isomers, calculated (isolated molecules, 298.15 K, ±0.2 kcal/mol)

## C11H15NO2S

{"isomer": "CN(C)/C=C/c1cccc(S(C)(=O)=O)c1", "relative_enthalpy_kcal_per_mol": 0.0}
{"isomer": "CN(C)/C=C\\c1cccc(S(C)(=O)=O)c1", "relative_enthalpy_kcal_per_mol": 4.1}

## C14H20F2N2OS

{"isomer": "C[C@@H]1CC[C@@H]1C(=O)N[C@@H]1CCC[C@@](C#N)(C(F)(F)S)C1", "relative_enthalpy_kcal_per_mol": 0.0}
{"isomer": "C[C@@H]1CC[C@@H]1C(=O)N[C@H]1CCC[C@@](C#N)(C(F)(F)S)C1", "relative_enthalpy_kcal_per_mol": 0.2}
{"isomer": "C[C@@H]1CC[C@@H]1C(=O)N[C@@H]1CCC[C@](C#N)(C(F)(F)S)C1", "relative_enthalpy_kcal_per_mol": 0.4}
{"isomer": "C[C@@H]1CC[C@@H]1C(=O)N[C@H]1CCC[C@](C#N)(C(F)(F)S)C1", "relative_enthalpy_kcal_per_mol": 1.0}

## C17H34N2O

{"isomer": "CC[C@H]1CC[C@@H](N[C@@H]2CCCC[C@H]2C[C@H](O)NC)CC1", "relative_enthalpy_kcal_per_mol": 0.0}
{"isomer": "CC[C@H]1CC[C@H](N[C@@H]2CCCC[C@@H]2C[C@H](O)NC)CC1", "relative_enthalpy_kcal_per_mol": 8.2}
{"isomer": "CC[C@H]1CC[C@@H](N[C@@H]2CCCC[C@H]2C[C@@H](O)NC)CC1", "relative_enthalpy_kcal_per_mol": 8.3}
{"isomer": "CC[C@H]1CC[C@H](N[C@@H]2CCCC[C@@H]2C[C@@H](O)NC)CC1", "relative_enthalpy_kcal_per_mol": 9.3}

## C6H7NO2S

{"isomer": "C[S@@](=O)[C@@H](C=O)/C=C\\C#N", "relative_enthalpy_kcal_per_mol": 0.0}
{"isomer": "C[S@@](=O)[C@H](C=O)/C=C\\C#N", "relative_enthalpy_kcal_per_mol": 0.1}
{"isomer": "C[S@@](=O)[C@@H](C=O)/C=C/C#N", "relative_enthalpy_kcal_per_mol": 0.7}
{"isomer": "C[S@@](=O)[C@H](C=O)/C=C/C#N", "relative_enthalpy_kcal_per_mol": 1.5}

## C17H13ClN2O3

{"isomer": "COC(=O)/C=C/c1cc(Nc2cc(Cl)on2)c2ccccc2c1", "relative_enthalpy_kcal_per_mol": 0.0}
{"isomer": "COC(=O)/C=C\\c1cc(Nc2cc(Cl)on2)c2ccccc2c1", "relative_enthalpy_kcal_per_mol": 2.7}

## C8H14O2

{"isomer": "OCC/C=C\\C=C\\CCO", "relative_enthalpy_kcal_per_mol": 0.0}
{"isomer": "OCC/C=C/C=C/CCO", "relative_enthalpy_kcal_per_mol": 0.4}
{"isomer": "OCC/C=C\\C=C/CCO", "relative_enthalpy_kcal_per_mol": 2.7}

## C6H8O2S

{"isomer": "CC(=O)CC(=O)/C=C\\S", "relative_enthalpy_kcal_per_mol": 0.0}
{"isomer": "CC(=O)CC(=O)/C=C/S", "relative_enthalpy_kcal_per_mol": 1.1}

## C7H14N2O3

{"isomer": "N[C@@H](C(=O)NCCCO)[C@@H]1CO1", "relative_enthalpy_kcal_per_mol": 0.0}
{"isomer": "N[C@@H](C(=O)NCCCO)[C@H]1CO1", "relative_enthalpy_kcal_per_mol": 0.3}